**Calculated conformers (isolated molecules, atoms numbered as in the SMILES, hydrogens last, machine-learned potential, ±0.004 eV)**

**C(=N/c1ccc2c(n1)NCS2)/[C@@]12CCC[C@H]1CCCNCC2**

conformer,shape,relative energy (eV)
1,C1-N2-C3-C4 118°; N2-C1-C12-C13 90°,0.000
2,C1-N2-C3-C4 118°; N2-C1-C12-C13 92°,0.001
3,C1-N2-C3-C4 -116°; N2-C1-C12-C13 31°,0.006
4,C1-N2-C3-C4 130°; N2-C1-C12-C13 80°,0.007
5,C1-N2-C3-C4 87°; N2-C1-C12-C13 27°,0.016

**CS[C@@H]1C[C@H](Cl)OC1=O**

conformer,shape,relative energy (eV)
1,C1-S2-C3-C4 -176°,0.000
2,C1-S2-C3-C4 -172°,0.067
3,C1-S2-C3-C4 70°,0.077
4,C1-S2-C3-C4 68°,0.081
5,C1-S2-C3-C4 -75°,0.121

16
CS[C@@H]1C[C@H](Cl)OC1=O conformer 1, 0.000 eV
C -1.5830 -2.1502 0.1214
S -1.2265 -0.6672 -0.8363
C -0.3002 0.2709 0.4096
C 0.0638 1.6602 -0.0949
C 1.4655 1.4648 -0.6680
Cl 1.4332 1.1544 -2.4267
O 2.0213 0.3606 0.0040
C 1.0518 -0.3750 0.6338
O 1.3127 -1.3614 1.2507
H -0.6644 -2.6446 0.4236
H -2.1519 -2.8032 -0.5359
H -2.1847 -1.9078 0.9949
H -0.8647 0.2779 1.3392
H 0.1259 2.3511 0.7455
H -0.6275 2.0598 -0.8302
H 2.1287 2.3097 -0.5309

16
CS[C@@H]1C[C@H](Cl)OC1=O conformer 2, 0.067 eV
C -2.7903 -0.3220 -0.1955
S -1.5809 0.9628 0.1680
C -0.0877 -0.0293 0.2880
C 1.0923 0.7963 0.7823
C 2.2733 0.0968 0.1270
Cl 3.5885 1.2084 -0.2698
O 1.7818 -0.4862 -1.0693
C 0.4177 -0.5750 -1.0396
O -0.2022 -1.0500 -1.9390
H -3.7528 0.1790 -0.2625
H -2.8257 -1.0514 0.6110
H -2.5593 -0.8052 -1.1389
H -0.2745 -0.8873 0.9393
H 1.0234 1.8124 0.3946
H 1.1842 0.8353 1.8631
H 2.7123 -0.6847 0.7413

16
CS[C@@H]1C[C@H](Cl)OC1=O conformer 3, 0.077 eV
C -0.2355 -1.5037 1.8207
S 1.1572 -1.6631 0.6909
C 0.7009 -0.4565 -0.5575
C 0.7702 1.0132 -0.1595
C -0.2471 1.6498 -1.0931
Cl -1.0751 3.0316 -0.3623
O -1.2060 0.6447 -1.3870
C -0.7227 -0.5978 -1.0822
O -1.3717 -1.5826 -1.2391
H -0.0174 -2.1625 2.6576
H -1.1553 -1.8259 1.3395
H -0.3351 -0.4880 2.1980
H 1.3620 -0.6615 -1.4029
H 0.4386 1.1430 0.8688
H 1.7585 1.4493 -0.2661
H 0.1783 2.0099 -2.0258

16
CS[C@@H]1C[C@H](Cl)OC1=O conformer 4, 0.081 eV
C 0.3641 -1.8410 -1.1374
S 1.1550 -0.3319 -1.7173
C 0.3971 0.8892 -0.6304
C 0.7524 0.8332 0.8565
C -0.5839 0.5839 1.5624
Cl -0.6951 -1.0690 2.2409
O -1.6079 0.7646 0.6176
C -1.1234 0.8401 -0.6623
O -1.8497 0.8848 -1.6023
H 0.7680 -2.6421 -1.7514
H -0.7137 -1.7941 -1.2821
H 0.5962 -2.0406 -0.0942
H 0.6855 1.8413 -1.0740
H 1.4711 0.0533 1.0839
H 1.1617 1.7842 1.1914
H -0.7775 1.2443 2.3988